## Bond lengths and angles of OCC1=C[C@@H](c2ccccc2)C1 (calculated, gas phase, atoms numbered as in the SMILES, hydrogens last)

bond     length (Å)
O1-C2    1.414
C2-C3    1.485
C3=C4    1.341
C4-C5    1.518
C5-C6    1.501
C6:C7    1.397
C7:C8    1.389
C8:C9    1.392
C9:C10   1.389
C10:C11  1.391
C5-C12   1.574
C12-C3   1.514
C11:C6   1.394

angle      value (degrees)
O1-C2-C3   113.0
C2-C3-C4   134.3
C2-C3-C12  131.3
C4-C3-C12  94.3
C3-C4-C5   94.5
C4-C5-C6   118.0
C4-C5-C12  85.4
C6-C5-C12  116.4
C5-C6-C7   120.7
C5-C6-C11  120.7
C7-C6-C11  118.6
C6-C7-C8   120.7
C7-C8-C9   120.2
C8-C9-C10  119.6